## Conformers, computed (gas phase, atoms numbered as in the SMILES, hydrogens last, ±0.004 eV)

### ON[C@H](O)[C@@H]([C@H](O)c1csc2ccccc12)n1cnc(Br)n1

conformer: shape, ΔE (eV)
1: H23-O1-N2-C3 131°; O1-N2-C3-O4 -65°; N2-C3-O4-H26 61°; N2-C3-C5-C6 179°; C3-C5-C6-O7 -74°; hydrogen bond O7-H···O4 1.95 Å, 0.000
2: H23-O1-N2-C3 -48°; O1-N2-C3-O4 53°; N2-C3-O4-H26 -157°; N2-C3-C5-C6 -176°; C3-C5-C6-O7 -59°; hydrogen bond O1-H···O4 2.13 Å; hydrogen bond O4-H···O7 1.83 Å, 0.000
3: H23-O1-N2-C3 94°; O1-N2-C3-O4 -71°; N2-C3-O4-H26 -178°; N2-C3-C5-C6 67°; C3-C5-C6-O7 -67°; hydrogen bond O4-H···N22 2.06 Å, 0.004
4: H23-O1-N2-C3 103°; O1-N2-C3-O4 57°; N2-C3-O4-H26 -48°; N2-C3-C5-C6 -166°; C3-C5-C6-O7 -62°; hydrogen bond O1-H···N22 2.17 Å; hydrogen bond O7-H···O4 1.90 Å, 0.045
5: H23-O1-N2-C3 122°; O1-N2-C3-O4 -176°; N2-C3-O4-H26 46°; N2-C3-C5-C6 74°; C3-C5-C6-O7 -59°; hydrogen bond N2-H···O7 2.06 Å, 0.099

### ON[C@H](O)Cc1ccc2nn[nH]c2c1

1: H15-O1-N2-C3 -123°; O1-N2-C3-O4 -54°; N2-C3-O4-H18 53°; N2-C3-C5-C6 56°; C3-C5-C6-C7 -103°, 0.000
2: H15-O1-N2-C3 -121°; O1-N2-C3-O4 -55°; N2-C3-O4-H18 58°; N2-C3-C5-C6 -168°; C3-C5-C6-C7 -76°, 0.043
3: H15-O1-N2-C3 -120°; O1-N2-C3-O4 -58°; N2-C3-O4-H18 55°; N2-C3-C5-C6 -74°; C3-C5-C6-C7 -87°, 0.046
4: H15-O1-N2-C3 107°; O1-N2-C3-O4 41°; N2-C3-O4-H18 -42°; N2-C3-C5-C6 60°; C3-C5-C6-C7 -95°; hydrogen bond O4-H···O1 2.08 Å, 0.064
5: H15-O1-N2-C3 125°; O1-N2-C3-O4 179°; N2-C3-O4-H18 50°; N2-C3-C5-C6 55°; C3-C5-C6-C7 -91°, 0.080

### ON[C@H](O)Cc1ccccc1

1: H12-O1-N2-C3 -122°; O1-N2-C3-O4 -54°; N2-C3-O4-H15 52°; N2-C3-C5-C6 55°; C3-C5-C6-C7 77°, 0.000
2: H12-O1-N2-C3 -122°; O1-N2-C3-O4 -57°; N2-C3-O4-H15 56°; N2-C3-C5-C6 -75°; C3-C5-C6-C7 -95°, 0.040
3: H12-O1-N2-C3 103°; O1-N2-C3-O4 41°; N2-C3-O4-H15 -43°; N2-C3-C5-C6 58°; C3-C5-C6-C7 82°; hydrogen bond O4-H···O1 2.08 Å, 0.060
4: H12-O1-N2-C3 129°; O1-N2-C3-O4 -69°; N2-C3-O4-H15 60°; N2-C3-C5-C6 -64°; C3-C5-C6-C7 99°, 0.067
5: H12-O1-N2-C3 125°; O1-N2-C3-O4 180°; N2-C3-O4-H15 50°; N2-C3-C5-C6 54°; C3-C5-C6-C7 -92°, 0.082

### ON[C@H](O)O/N=C/c1ccc(C(F)(F)F)c(Cl)c1

1: H19-O1-N2-C3 -114°; O1-N2-C3-O4 -164°; N2-C3-O4-H22 -65°; N2-C3-O5-N6 68°; C3-O5-N6-C7 -177°, 0.000
2: H19-O1-N2-C3 -129°; O1-N2-C3-O4 56°; N2-C3-O4-H22 -50°; N2-C3-O5-N6 -61°; C3-O5-N6-C7 -179°, 0.002
3: H19-O1-N2-C3 112°; O1-N2-C3-O4 45°; N2-C3-O4-H22 -48°; N2-C3-O5-N6 -168°; C3-O5-N6-C7 -175°, 0.013
4: H19-O1-N2-C3 -126°; O1-N2-C3-O4 53°; N2-C3-O4-H22 -51°; N2-C3-O5-N6 -164°; C3-O5-N6-C7 -171°, 0.032
5: H19-O1-N2-C3 113°; O1-N2-C3-O4 -82°; N2-C3-O4-H22 -44°; N2-C3-O5-N6 -74°; C3-O5-N6-C7 177°, 0.033